Computed conformers of N[C@@H]1C[C@@H](NC(=O)NC[C@@H]2CC[C@H](C(F)F)C2)[C@H](C(F)F)C1 (gas phase, atoms numbered as in the SMILES, hydrogens last, ±0.4 kJ/mol):

| conformer | shape | energy above the lowest (kJ/mol) |
| --- | --- | --- |
| 1 | H23-N1-C2-C3 -178°; C3-C4-N5-C6 -172°; C4-N5-C6-O7 -10°; N5-C6-N8-C9 170°; C6-N8-C9-C10 169° | 0.00 |
| 2 | H23-N1-C2-C3 54°; C3-C4-N5-C6 -175°; C4-N5-C6-O7 -8°; N5-C6-N8-C9 29°; C6-N8-C9-C10 79° | 0.78 |
| 3 | H23-N1-C2-C3 -180°; C3-C4-N5-C6 179°; C4-N5-C6-O7 8°; N5-C6-N8-C9 -170°; C6-N8-C9-C10 -169° | 0.89 |
| 4 | H23-N1-C2-C3 -61°; C3-C4-N5-C6 -179°; C4-N5-C6-O7 9°; N5-C6-N8-C9 -169°; C6-N8-C9-C10 -167° | 2.69 |
| 5 | H23-N1-C2-C3 -67°; C3-C4-N5-C6 60°; C4-N5-C6-O7 -7°; N5-C6-N8-C9 33°; C6-N8-C9-C10 83° | 5.50 |